Geometry and vibrations of COc1ccc([C@H]2C[C@@H]2/C=C/C(F)(F)F)cc1, C13H13F3O, calculated (gas phase, Å, at the energy minimum)

30
C13H13F3O
H -1.738 -0.367 1.386
H 0.194 -0.042 -3.939
H 1.061 -3.311 -1.314
C 0.069 0.370 -1.841
C 0.299 -0.450 -2.946
F -0.453 0.839 5.769
C -0.264 1.747 3.602
H -0.212 1.402 -2.001
H 0.877 1.189 1.085
O 0.900 -2.669 -3.744
C -0.869 0.686 3.069
H 0.086 2.586 3.015
H 0.655 -1.840 0.640
C -0.001 1.876 5.059
H 1.017 -3.033 -5.713
C -1.121 0.485 1.630
F 1.314 1.985 5.311
H -0.215 -1.828 -5.280
C 0.659 -1.779 -2.746
H -1.139 2.648 1.131
F -0.574 2.981 5.564
H 1.511 -1.388 -5.257
C -1.229 1.665 0.694
H -1.947 1.580 -0.109
H -1.188 -0.107 3.733
C 0.794 -2.188 -5.070
C 0.785 -2.275 -1.447
C 0.193 -0.107 -0.543
C -0.022 0.790 0.627
C 0.557 -1.446 -0.364

Harmonic vibrations (cm^-1): 13, 15, 38, 64, 73, 87, 114, 161, 183, 231, 247, 273, 313, 360, 382, 420, 424, 437, 486, 519, 533, 563, 567, 585, 644, 703, 706, 743, 816, 826, 834, 847, 855, 884, 904, 939, 953, 980, 991, 1010, 1032, 1070, 1080, 1083, 1108, 1126, 1133, 1167, 1171, 1183, 1192, 1213, 1220, 1254, 1284, 1309, 1330, 1335, 1337, 1352, 1366, 1436, 1449, 1480, 1502, 1507, 1518, 1559, 1625, 1665, 1726, 3022, 3090, 3134, 3143, 3159, 3177, 3177, 3179, 3189, 3191, 3205, 3220, 3236
Zero-point energy: 614 kJ/mol
Entropy at 298.15 K (vibrations below 60 cm^-1 counted as 60): 536.6 J/(mol K)
Rotational constants (GHz): 1.692, 0.136, 0.132